Geometry (computed, gas phase, Å, at the energy minimum)

15
C5H7NOS
C -0.520 -2.668 0.229
C -0.673 -1.179 0.059
S 2.183 1.533 0.057
C 1.355 3.032 -0.188
H 1.906 3.957 -0.233
H -1.112 -0.929 -0.910
O 0.633 -0.602 0.136
N 0.068 2.948 -0.308
C -0.347 1.638 -0.207
H -1.396 1.406 -0.285
C 0.656 0.733 -0.008
H -1.297 -0.747 0.844
H -1.495 -3.148 0.172
H -0.075 -2.898 1.194
H 0.115 -3.077 -0.553
SMILES: CCOc1cncs1

41
C17H17N5O2
H 3.113 1.075 2.158
H -4.150 -1.215 2.262
H 0.756 3.720 -2.700
C 0.888 -0.045 -3.178
C -2.529 1.816 -0.325
N 0.985 1.902 -1.775
H -2.081 1.953 -2.414
H 0.492 2.786 -4.983
C 0.647 2.128 -4.141
H -3.003 2.791 -0.251
C 1.103 -1.652 1.923
N 1.207 -0.256 -0.816
C 0.024 -2.383 1.134
H 0.678 -1.894 -0.597
C 1.406 -2.200 3.167
N -2.258 -2.084 1.931
H 2.524 -2.068 4.992
C 1.755 -0.457 1.544
C 0.694 0.747 -4.297
H -0.205 -3.305 1.662
C -2.605 1.277 -1.736
C 0.797 2.650 -2.863
H 0.575 0.297 -5.273
H -1.495 1.897 0.009
H 1.875 1.325 0.307
H 0.923 -1.123 -3.235
C 2.316 -1.609 4.036
C 2.936 -0.422 3.676
H 3.633 0.062 4.344
H 0.904 -3.110 3.468
H -3.642 1.196 -2.057
N -1.239 -1.642 1.217
O 0.353 -2.714 -0.164
H -2.134 0.299 -1.802
C 2.642 0.144 2.445
C -3.187 -1.138 1.795
N -1.419 -0.463 0.623
C -2.654 -0.132 0.975
C 1.036 0.579 -1.939
O -3.266 0.997 0.597
C 1.603 0.270 0.279
SMILES: CCOc1cnn([C@@H](O)c2ccccc2/C=N/c2ccccn2)n1

41
C17H17N5O2
H 1.286 -3.714 2.295
C 3.396 0.958 0.683
H -3.604 1.699 -2.879
H -4.680 2.370 -1.648
H 4.249 0.395 -1.206
H -2.983 4.054 -2.338
C 1.862 -4.719 0.484
C -2.139 3.413 1.962
C 0.933 -3.736 -1.491
N -1.416 2.022 0.379
C 1.215 -3.739 1.216
H -2.614 4.214 2.496
C -0.178 0.527 1.861
O -2.787 3.792 -0.363
H -1.680 2.942 -1.885
N -1.384 2.505 2.575
H 0.153 0.673 2.892
H -0.973 0.166 -1.326
C 0.347 -2.770 -0.671
N 0.474 -2.773 0.659
C 2.158 -0.069 -1.102
N -0.978 1.710 1.602
C 1.033 0.494 0.954
H 2.196 -5.466 -1.509
H 4.321 1.342 1.087
C 0.990 -0.038 -0.340
H 2.266 1.379 2.458
C -2.153 3.104 0.593
H 0.766 -3.698 -2.556
C 2.238 0.981 1.452
C 1.715 -4.712 -0.901
C 3.355 0.428 -0.599
C -2.711 3.232 -1.681
C -3.656 2.063 -1.853
H -0.464 -1.368 1.481
O -1.000 -0.589 1.739
N -0.488 -1.794 -1.235
H 2.453 -5.471 0.984
H -3.393 1.246 -1.185
H 2.123 -0.486 -2.100
C -0.248 -0.566 -0.985
SMILES: CCOc1cnn([C@@H](O)c2ccccc2/C=N\c2ccccn2)n1

28
C10H9N7O2
N 4.815 -3.138 0.687
H -5.851 1.095 0.204
H -5.315 2.769 0.035
C 3.558 0.732 -1.716
O 0.834 1.047 -1.065
H -2.960 -2.064 2.285
C -3.725 1.382 0.323
C -2.157 -1.612 1.721
H -5.317 2.000 1.625
N 2.085 -0.675 -0.260
C -2.352 -0.406 1.004
C 4.500 -1.018 -0.748
C -5.140 1.835 0.564
H 5.415 1.203 -2.617
N 4.873 0.603 -2.024
C -0.223 -0.546 0.374
H 2.936 1.520 -2.091
N -1.377 0.136 0.317
C 0.939 0.039 -0.398
N -0.996 -2.219 1.727
N 5.472 -0.440 -1.457
H 2.040 -1.502 0.321
N 0.014 -1.665 1.029
H -2.991 2.102 0.680
C 3.276 -0.324 -0.874
C 4.724 -2.190 0.029
H -3.522 1.189 -0.729
O -3.552 0.148 1.057
SMILES: CCOc1cnnc(C(=O)Nc2c[nH]nc2C#N)n1

25
C8H12N2O2S
H 1.933 -2.271 -2.294
S 0.386 -0.460 -2.393
O -1.465 0.365 2.314
C -0.580 -0.135 1.438
C 0.427 -0.616 -0.640
C -0.613 0.009 0.073
C 0.484 -0.883 1.983
N 1.426 -1.440 1.256
N 1.405 -1.310 -0.084
H 0.552 -1.020 3.053
H -2.817 2.174 3.626
C 3.136 -0.520 -2.709
H 2.359 1.174 -3.217
O 3.111 0.649 -3.506
H -3.115 0.500 1.082
H 3.281 -0.284 -1.654
H 3.993 -1.100 -3.051
H -4.236 2.167 2.572
H -1.377 0.562 -0.450
C -2.549 1.125 1.776
H -2.147 1.979 1.226
H -3.796 0.710 3.471
C 1.880 -1.355 -2.877
C -3.401 1.571 2.935
H 1.723 -1.593 -3.929
SMILES: CCOc1cnnc(SCCO)c1